# Computed vibrations of C#CCC(=O)/N=C\c1ccc([N+](=O)[O-])cc1, C11H8N2O3 (isolated molecules, harmonic)

Harmonic vibrations (cm^-1): 23, 28, 47, 57, 81, 116, 140, 161, 222, 274, 314, 326, 334, 416, 426, 446, 478, 522, 542, 611, 635, 648, 665, 688, 706, 731, 772, 792, 840, 855, 872, 882, 955, 973, 985, 994, 1010, 1033, 1126, 1132, 1168, 1205, 1223, 1253, 1308, 1327, 1348, 1385, 1414, 1458, 1461, 1534, 1588, 1648, 1653, 1728, 1759, 2181, 3058, 3108, 3125, 3188, 3224, 3237, 3239, 3460
Zero-point energy: 449 kJ/mol
Entropy at 298.15 K (vibrations below 60 cm^-1 counted as 60): 507.1 J/(mol K)
Rotational constants (GHz): 1.094, 0.286, 0.283